Vibrations of C(#Cc1cnccc1/C=C\[C@@H]1CCCN1)c1ccccc1, C19H18N2, computed (isolated molecules, harmonic):

Harmonic vibrations (cm^-1): 11, 20, 25, 34, 52, 74, 81, 107, 140, 161, 183, 213, 253, 289, 308, 377, 390, 407, 436, 466, 506, 523, 547, 550, 580, 594, 599, 631, 652, 697, 701, 726, 743, 768, 790, 803, 829, 850, 857, 871, 879, 889, 920, 934, 962, 983, 989, 998, 1006, 1007, 1016, 1019, 1026, 1048, 1076, 1087, 1098, 1114, 1123, 1158, 1174, 1185, 1198, 1205, 1223, 1232, 1249, 1268, 1284, 1294, 1308, 1322, 1332, 1343, 1347, 1353, 1366, 1369, 1434, 1448, 1462, 1477, 1495, 1505, 1519, 1522, 1535, 1581, 1619, 1629, 1649, 1691, 2276, 3028, 3047, 3048, 3067, 3098, 3113, 3124, 3136, 3166, 3171, 3176, 3183, 3185, 3190, 3198, 3205, 3212, 3483
Zero-point energy: 848.7 kJ/mol
Entropy at 298.15 K (vibrations below 60 cm^-1 counted as 60): 584.4 J/(mol K)
Rotational constants (GHz): 0.514, 0.131, 0.107